**Computed bond lengths and angles (isolated molecules, atoms numbered as in the SMILES, hydrogens last)**

C=C[C@H]1CCO[C@@H]1SCCl:

bond: length (Å)
C1=C2: 1.331
C2-C3: 1.493
C3-C4: 1.539
C4-C5: 1.518
C5-O6: 1.426
O6-C7: 1.408
C7-S8: 1.820
S8-C9: 1.783
C9-Cl10: 1.792
C7-C3: 1.550
C1-H11: 1.082
C1-H12: 1.080
C2-H13: 1.086
C3-H14: 1.092
C4-H15: 1.090
C4-H16: 1.088
C5-H17: 1.086
C5-H18: 1.094
C7-H19: 1.088
C9-H20: 1.085
C9-H21: 1.085

angle: value (degrees)
C1-C2-C3: 124.3
C2-C3-C4: 113.9
C2-C3-C7: 112.5
C4-C3-C7: 102.3
C3-C4-C5: 102.6
C4-C5-O6: 103.5
C5-O6-C7: 106.7
O6-C7-S8: 112.3
O6-C7-C3: 107.7
S8-C7-C3: 108.2
C7-S8-C9: 98.1
S8-C9-Cl10: 114.1

C=C[C@H]1CCO[C@H]2CNC[C@@H]2[C@H](C(=O)O[C@H]2CCSCN2)C1:

bond: length (Å)
C1=C2: 1.332
C2-C3: 1.501
C3-C4: 1.537
C4-C5: 1.522
C5-O6: 1.417
O6-C7: 1.415
C7-C8: 1.523
C8-N9: 1.466
N9-C10: 1.483
C10-C11: 1.537
C11-C12: 1.525
C12-C13: 1.512
C13=O14: 1.209
C13-O15: 1.342
O15-C16: 1.473
C16-C17: 1.519
C17-C18: 1.521
C18-S19: 1.808
S19-C20: 1.802
C20-N21: 1.455
C12-C22: 1.550
C22-C3: 1.541
C11-C7: 1.526
N21-C16: 1.422
C1-H23: 1.080
C1-H24: 1.083
C2-H25: 1.086
C3-H26: 1.095
C4-H27: 1.093
C4-H28: 1.090
C5-H29: 1.089
C5-H30: 1.096
C7-H31: 1.091
C8-H32: 1.093
C8-H33: 1.088
N9-H34: 1.010
C10-H35: 1.091
C10-H36: 1.089
C11-H37: 1.095
C12-H38: 1.095
C16-H39: 1.087
C17-H40: 1.090
C17-H41: 1.090
C18-H42: 1.091
C18-H43: 1.088
C20-H44: 1.087
C20-H45: 1.093
N21-H46: 1.011
C22-H47: 1.090
C22-H48: 1.090

angle: value (degrees)
C1-C2-C3: 124.5
C2-C3-C4: 110.8
C2-C3-C22: 108.0
C4-C3-C22: 117.2
C3-C4-C5: 117.6
C4-C5-O6: 114.8
C5-O6-C7: 114.3
O6-C7-C8: 113.5
O6-C7-C11: 111.2
C8-C7-C11: 100.8
C7-C8-N9: 104.8
C8-N9-C10: 106.9
N9-C10-C11: 106.4
C10-C11-C12: 116.8

C=C[C@H]1CCO[C@H]2CNC[C@@H]2[C@@H](C(=O)O[C@H]2CCSCN2)C1:

bond: length (Å)
C1=C2: 1.332
C2-C3: 1.500
C3-C4: 1.535
C4-C5: 1.522
C5-O6: 1.419
O6-C7: 1.410
C7-C8: 1.523
C8-N9: 1.472
N9-C10: 1.478
C10-C11: 1.524
C11-C12: 1.532
C12-C13: 1.510
C13=O14: 1.201
C13-O15: 1.358
O15-C16: 1.426
C16-C17: 1.517
C17-C18: 1.525
C18-S19: 1.810
S19-C20: 1.825
C20-N21: 1.444
C12-C22: 1.540
C22-C3: 1.537
C11-C7: 1.527
N21-C16: 1.448
C1-H23: 1.083
C1-H24: 1.080
C2-H25: 1.086
C3-H26: 1.095
C4-H27: 1.091
C4-H28: 1.093
C5-H29: 1.096
C5-H30: 1.089
C7-H31: 1.096
C8-H32: 1.089
C8-H33: 1.092
N9-H34: 1.007
C10-H35: 1.090
C10-H36: 1.097
C11-H37: 1.095
C12-H38: 1.092
C16-H39: 1.091
C17-H40: 1.091
C17-H41: 1.092
C18-H42: 1.092
C18-H43: 1.088
C20-H44: 1.087
C20-H45: 1.090
N21-H46: 1.015
C22-H47: 1.090
C22-H48: 1.089

angle: value (degrees)
C1-C2-C3: 124.5
C2-C3-C4: 111.1
C2-C3-C22: 108.9
C4-C3-C22: 115.4
C3-C4-C5: 117.2
C4-C5-O6: 115.1
C5-O6-C7: 114.4
O6-C7-C8: 112.5
O6-C7-C11: 113.8
C8-C7-C11: 101.3
C7-C8-N9: 105.1
C8-N9-C10: 108.6
N9-C10-C11: 103.8
C10-C11-C12: 116.8

C=C[C@H]1CCOC[C@H]1NC(=O)c1nnc2ccccc2n1:

bond: length (Å)
C1=C2: 1.332
C2-C3: 1.499
C3-C4: 1.525
C4-C5: 1.519
C5-O6: 1.420
O6-C7: 1.415
C7-C8: 1.520
C8-N9: 1.446
N9-C10: 1.350
C10=O11: 1.215
C10-C12: 1.516
C12:N13: 1.366
N13:N14: 1.297
N14:C15: 1.359
C15:C16: 1.415
C16:C17: 1.368
C17:C18: 1.420
C18:C19: 1.369
C19:C20: 1.416
C20:N21: 1.351
C8-C3: 1.543
N21:C12: 1.310
C20:C15: 1.411
C1-H22: 1.080
C1-H23: 1.081
C2-H24: 1.085
C3-H25: 1.098
C4-H26: 1.092
C4-H27: 1.092
C5-H28: 1.098
C5-H29: 1.087
C7-H30: 1.088
C7-H31: 1.097
C8-H32: 1.090
N9-H33: 1.008
C16-H34: 1.080
C17-H35: 1.080
C18-H36: 1.081
C19-H37: 1.080

angle: value (degrees)
C1-C2-C3: 125.7
C2-C3-C4: 114.7
C2-C3-C8: 110.9
C4-C3-C8: 109.4
C3-C4-C5: 110.5
C4-C5-O6: 111.5
C5-O6-C7: 110.8
O6-C7-C8: 110.9
C7-C8-N9: 109.1
C7-C8-C3: 109.4
N9-C8-C3: 111.7
C8-N9-C10: 121.9
N9-C10-O11: 125.1
N9-C10-C12: 113.4

C=C[C@H]1CCOCS1:

bond: length (Å)
C1=C2: 1.332
C2-C3: 1.493
C3-C4: 1.527
C4-C5: 1.520
C5-O6: 1.418
O6-C7: 1.399
C7-S8: 1.811
S8-C3: 1.824
C1-H9: 1.080
C1-H10: 1.082
C2-H11: 1.085
C3-H12: 1.093
C4-H13: 1.091
C4-H14: 1.093
C5-H15: 1.098
C5-H16: 1.087
C7-H17: 1.086
C7-H18: 1.095

angle: value (degrees)
C1-C2-C3: 123.9
C2-C3-C4: 111.6
C2-C3-S8: 108.0
C4-C3-S8: 109.6
C3-C4-C5: 113.0
C4-C5-O6: 112.9
C5-O6-C7: 111.6
O6-C7-S8: 113.8
C7-S8-C3: 96.1